# Isomers of C13H21NO2S3, calculated (isolated molecules, 298.15 K, ±0.013 eV)

{"isomer": "C1CO[C@@H]2CN[C@@H](S[C@@H]3CC[C@H]4SCO[C@H]43)S[C@@H]2C1", "relative_enthalpy_ev": 0.000}
{"isomer": "C1CO[C@@H]2CN[C@@H](S[C@@H]3CC[C@@H]4SCO[C@H]43)S[C@@H]2C1", "relative_enthalpy_ev": 0.563}
{"isomer": "C1CO[C@@H]2CN[C@@H](S[C@H]3CC[C@@H]4SCO[C@@H]43)S[C@@H]2C1", "relative_enthalpy_ev": 0.101}
{"isomer": "C1CO[C@@H]2CN[C@@H](S[C@@H]3CC[C@H]4SCO[C@@H]43)S[C@@H]2C1", "relative_enthalpy_ev": 0.587}